Computed conformers (gas phase, atoms numbered as in the SMILES, hydrogens last, ±0.004 eV)

C#CCCCCCS(C)(=O)=O

conformer,shape,energy above the lowest (eV)
1,C2-C3-C4-C5 63°; C3-C4-C5-C6 180°; C4-C5-C6-C7 -179°; C5-C6-C7-S8 178°; C6-C7-S8-C9 -180°,0.000
2,C2-C3-C4-C5 63°; C3-C4-C5-C6 -178°; C4-C5-C6-C7 -179°; C5-C6-C7-S8 175°; C6-C7-S8-C9 66°,0.005
3,C2-C3-C4-C5 -64°; C3-C4-C5-C6 174°; C4-C5-C6-C7 56°; C5-C6-C7-S8 62°; C6-C7-S8-C9 166°,0.016
4,C2-C3-C4-C5 180°; C3-C4-C5-C6 -180°; C4-C5-C6-C7 180°; C5-C6-C7-S8 -180°; C6-C7-S8-C9 180°,0.019
5,C2-C3-C4-C5 179°; C3-C4-C5-C6 -179°; C4-C5-C6-C7 179°; C5-C6-C7-S8 174°; C6-C7-S8-C9 66°,0.024

C[S@@](=O)[C@@H]1CC[C@H](C(C)(C)C)C1=O

conformer,shape,energy above the lowest (eV)
1,C1-S2-C4-C5 -166°; C6-C7-C8-C9 -72°,0.000
2,C1-S2-C4-C5 -77°; C6-C7-C8-C9 167°,0.063
3,C1-S2-C4-C5 -166°; C6-C7-C8-C9 -56°,0.103
4,C1-S2-C4-C5 -65°; C6-C7-C8-C9 68°,0.110
5,C1-S2-C4-C5 94°; C6-C7-C8-C9 50°,0.245

C[S@@](=O)[C@H]1CC[C@H](C(C)(C)C)C1=O

conformer,shape,energy above the lowest (eV)
1,C1-S2-C4-C5 179°; C6-C7-C8-C9 -68°,0.000
2,C1-S2-C4-C5 -74°; C6-C7-C8-C9 49°,0.092
3,C1-S2-C4-C5 -63°; C6-C7-C8-C9 -176°,0.130
4,C1-S2-C4-C5 54°; C6-C7-C8-C9 49°,0.211
5,C1-S2-C4-C5 85°; C6-C7-C8-C9 179°,0.261

N#CNC(=S)NC1CC1

conformer,shape,energy above the lowest (eV)
1,C2-N3-C4-S5 179°; N3-C4-N6-C7 -177°; C4-N6-C7-C8 -150°,0.000
2,C2-N3-C4-S5 -150°; N3-C4-N6-C7 16°; C4-N6-C7-C8 55°,0.119
3,C2-N3-C4-S5 1°; N3-C4-N6-C7 -11°; C4-N6-C7-C8 78°,0.139
4,C2-N3-C4-S5 153°; N3-C4-N6-C7 -18°; C4-N6-C7-C8 172°,0.178
5,C2-N3-C4-S5 -179°; N3-C4-N6-C7 180°; C4-N6-C7-C8 -38°,0.190

16
N#CNC(=S)NC1CC1 conformer 1, 0.000 eV
N -2.9740 -0.6945 2.0899
C -2.4511 -1.2661 1.2247
N -1.7928 -1.8404 0.2152
C -0.7430 -1.2219 -0.4699
S 0.0127 -2.0248 -1.6912
N -0.4558 0.0115 -0.0339
C 0.5492 0.8229 -0.6480
C 1.2593 1.7985 0.2372
C 1.9782 0.5821 -0.2801
H -2.0334 -2.7670 -0.0935
H -1.0540 0.4385 0.6577
H 0.3332 1.1059 -1.6685
H 0.9877 1.8060 1.2826
H 1.5027 2.7622 -0.1806
H 2.1667 -0.2199 0.4161
H 2.7144 0.7071 -1.0577

16
N#CNC(=S)NC1CC1 conformer 2, 0.119 eV
N 2.7840 0.6168 0.7442
C 2.1075 -0.3186 0.6350
N 1.3446 -1.4163 0.4975
C 0.0097 -1.5081 0.8976
S -0.5916 -2.9680 1.3778
N -0.7141 -0.3793 0.8414
C -0.3971 0.8330 0.1400
C -0.1044 0.7512 -1.3282
C -1.4096 1.3213 -0.8514
H 1.8219 -2.3039 0.5390
H -1.6514 -0.4955 1.1893
H 0.1393 1.5741 0.7137
H -0.1300 -0.2305 -1.7759
H 0.6469 1.4217 -1.7141
H -2.2923 0.7153 -0.9909
H -1.5633 2.3867 -0.9151

16
N#CNC(=S)NC1CC1 conformer 3, 0.139 eV
N 1.9121 2.0214 -3.2255
C 1.2916 1.5153 -2.3883
N 0.6296 0.8461 -1.4316
C -0.4577 1.3847 -0.7627
S -1.0601 2.8750 -1.0921
N -0.9549 0.5579 0.1879
C -0.5930 -0.8138 0.3585
C 0.7180 -1.1302 1.0407
C -0.5835 -1.3403 1.7572
H 1.0029 -0.0428 -1.1379
H -1.8036 0.8942 0.6105
H -0.9222 -1.4883 -0.4228
H 1.2621 -2.0004 0.7069
H 1.3183 -0.2881 1.3507
H -0.8324 -0.6400 2.5395
H -0.9272 -2.3507 1.9091

16
N#CNC(=S)NC1CC1 conformer 4, 0.178 eV
N -0.9270 -2.6603 0.1718
C -0.3262 -2.0750 -0.6291
N 0.3515 -1.4493 -1.6066
C 1.1197 -0.2911 -1.4769
S 2.3709 -0.0417 -2.5249
N 0.7714 0.5760 -0.5135
C -0.4884 0.6485 0.1758
C -0.5524 1.6012 1.3298
C -0.6064 0.1209 1.5739
H 0.6651 -2.0286 -2.3706
H 1.3400 1.4070 -0.5282
H -1.3545 0.5761 -0.4683
H 0.3625 2.1140 1.5894
H -1.4524 2.1838 1.4442
H -1.5461 -0.3310 1.8482
H 0.2723 -0.3505 1.9850

C=C[C@@H]1[C@@H](/C=N/O)[C@@H]1S(=O)(=O)N(C=C)c1cc(CCO)[nH]n1

conformer,shape,energy above the lowest (eV)
1,C1-C2-C3-C4 -146°; C3-C4-C5-N6 65°; C5-N6-O7-H29 -177°; C4-C8-S9-O10 -41°; C8-S9-N12-C13 83°; hydrogen bond N21-H···O20 2.17 Å,0.000
2,C1-C2-C3-C4 -145°; C3-C4-C5-N6 -11°; C5-N6-O7-H29 179°; C4-C8-S9-O10 -161°; C8-S9-N12-C13 84°; hydrogen bond N21-H···O20 2.16 Å,0.007
3,C1-C2-C3-C4 -144°; C3-C4-C5-N6 64°; C5-N6-O7-H29 -178°; C4-C8-S9-O10 122°; C8-S9-N12-C13 67°; hydrogen bond N21-H···O20 2.16 Å,0.184
4,C1-C2-C3-C4 -146°; C3-C4-C5-N6 63°; C5-N6-O7-H29 -176°; C4-C8-S9-O10 96°; C8-S9-N12-C13 88°,0.184
5,C1-C2-C3-C4 -31°; C3-C4-C5-N6 -3°; C5-N6-O7-H29 179°; C4-C8-S9-O10 -47°; C8-S9-N12-C13 77°; hydrogen bond N21-H···O20 2.17 Å,0.262

C=C[C@@H]1[C@@H](/C=N/O)[C@H]1S(=O)(=O)N(C=C)c1cc(CCO)[nH]n1

conformer,shape,energy above the lowest (eV)
1,C1-C2-C3-C4 102°; C3-C4-C5-N6 -144°; C5-N6-O7-H29 179°; C4-C8-S9-O10 47°; C8-S9-N12-C13 72°; hydrogen bond N21-H···O20 2.20 Å,0.000
2,C1-C2-C3-C4 96°; C3-C4-C5-N6 -22°; C5-N6-O7-H29 -179°; C4-C8-S9-O10 167°; C8-S9-N12-C13 -70°; hydrogen bond N21-H···O20 2.17 Å,0.018
3,C1-C2-C3-C4 96°; C3-C4-C5-N6 -145°; C5-N6-O7-H29 178°; C4-C8-S9-O10 51°; C8-S9-N12-C13 95°,0.023
4,C1-C2-C3-C4 -22°; C3-C4-C5-N6 -142°; C5-N6-O7-H29 -166°; C4-C8-S9-O10 30°; C8-S9-N12-C13 -167°; hydrogen bond O20-H···N6 1.93 Å,0.044
5,C1-C2-C3-C4 -22°; C3-C4-C5-N6 -22°; C5-N6-O7-H29 -178°; C4-C8-S9-O10 28°; C8-S9-N12-C13 80°; hydrogen bond N21-H···O20 2.16 Å,0.158